# Proton affinities (computed, gas phase, 298.15 K, ±0.4 kcal/mol)

## CCC(Br)CC#N

ion formed	atom	proton affinity (kcal/mol)
CCC(Br)CC#[NH+]	N	189.1

## CCC(Br)CC1CO1

ion formed	atom	proton affinity (kcal/mol)
CCC(Br)CC1C[OH+]1	O	196.9

## CCC(Br)P(C)C

ion formed	atom	proton affinity (kcal/mol)
CCC(Br)[PH+](C)C	P	224.5

## CCCC(Br)CCO

ion formed	atom	proton affinity (kcal/mol)
CCCC(Br)CC[OH2+]	O	195.5